## Heats of reaction, computed (gas phase, 298.15 K, ±0.02 to 0.05 eV)

reaction	type	reaction enthalpy (eV)	Gibbs energy of reaction (eV)
COc1cc([N+](=O)[O-])nc(C#N)c1S + ClCl (chlorine) = N#Cc1nc([N+](=O)[O-])cc(OCCl)c1S + Cl (hydrogen chloride)	chlorination of a saturated carbon	-1.198	-1.163
COc1cc([N+](=O)[O-])nc(C#N)c1S + 3 [H][H] (hydrogen) = COc1cc(N)nc(C#N)c1S + 2 O (water)	reduction of the nitro group with hydrogen	-5.155	-5.016
COc1cc([N+](=O)[O-])nc(C#N)c1S + O (water) = COc1cc([N+](=O)[O-])nc(C(N)=O)c1S	addition of water to the C≡N bond	-1.152	-0.632
COc1cc([N+](=O)[O-])nc(C#N)c1S + O[N+](=O)[O-] (nitric acid) = COc1c(S)c(C#N)nc([N+](=O)[O-])c1[N+](=O)[O-] + O (water)	nitration of the aromatic ring with nitric acid	-0.441	-0.384
COc1cc2ccccc2cc1OCc1nc2c([nH]1)C(Br)O2 + ClCl (chlorine) = COc1cc2cccc(Cl)c2cc1OCc1nc2c([nH]1)C(Br)O2 + Cl (hydrogen chloride)	chlorination of the aromatic ring	-1.286	-1.254
COc1cc2ccccc2cc1OCc1nc2c([nH]1)C(Br)O2 + O[N+](=O)[O-] (nitric acid) = COc1cc2cccc([N+](=O)[O-])c2cc1OCc1nc2c([nH]1)C(Br)O2 + O (water)	nitration of the aromatic ring with nitric acid	-1.137	-1.058
COc1cc2ccccc2cc1OCc1nc2c([nH]1)C(Br)O2 + N (ammonia) = COc1cc2ccccc2cc1OCc1nc2c([nH]1)C(N)O2 + Br (hydrogen bromide)	exchange of bromine for amino	-0.295	-0.258
COc1cc2ccccc2cc1OCc1nc2c([nH]1)C(Br)O2 + C (methane) = COc1cc2ccccc2cc1OC + Cc1nc2c([nH]1)C(Br)O2	exchange of groups with methane	0.206	0.069
COc1cc2cccnc2cc1C(C)(C)c1nn[nH]n1 + O[N+](=O)[O-] (nitric acid) = COc1cc2ccc([N+](=O)[O-])nc2cc1C(C)(C)c1nn[nH]n1 + O (water)	nitration of the aromatic ring with nitric acid	-1.295	-1.230
COc1cc2cccnc2cc1C(C)(C)c1nn[nH]n1 + ClCl (chlorine) = COc1c(C(C)(C)c2nn[nH]n2)cc2ncccc2c1Cl + Cl (hydrogen chloride)	chlorination of the aromatic ring	-1.100	-1.075
COc1cc2cccnc2cc1C(C)(C)c1nn[nH]n1 + O[N+](=O)[O-] (nitric acid) = COc1cc2c([N+](=O)[O-])ccnc2cc1C(C)(C)c1nn[nH]n1 + O (water)	nitration of the aromatic ring with nitric acid	-1.157	-1.086
COc1cc2cccnc2cc1C(C)(C)c1nn[nH]n1 + ClCl (chlorine) = CC(C)(c1nn[nH]n1)c1cc2ncccc2cc1OCCl + Cl (hydrogen chloride)	chlorination of a saturated carbon	-1.293	-1.255
COc1cc2ccnnc2cn1 + O[N+](=O)[O-] (nitric acid) = COc1cc2cc([N+](=O)[O-])nnc2cn1 + O (water)	nitration of the aromatic ring with nitric acid	-1.092	-1.036
COc1cc2ccnnc2cn1 + ClCl (chlorine) = COc1cc2cc(Cl)nnc2cn1 + Cl (hydrogen chloride)	chlorination of the aromatic ring	-1.244	-1.223
COc1cc2ccnnc2cn1 + ClCl (chlorine) = ClCOc1cc2ccnnc2cn1 + Cl (hydrogen chloride)	chlorination of a saturated carbon	-1.266	-1.234
COc1cc2ccnnc2cn1 + O[N+](=O)[O-] (nitric acid) = COc1ncc2nnccc2c1[N+](=O)[O-] + O (water)	nitration of the aromatic ring with nitric acid	-0.963	-0.911
COc1cc2nnoc2c(C=CC(C)C)n1 + C=CC=C (1,3-butadiene) = COc1cc2nnoc2c(C2CC=CCC2C(C)C)n1	Diels-Alder reaction with 1,3-butadiene	-1.554	-0.878
COc1cc2nnoc2c(C=CC(C)C)n1 + ClCl (chlorine) = COc1nc(C=CC(C)C)c2onnc2c1Cl + Cl (hydrogen chloride)	chlorination of the aromatic ring	-1.085	-1.057
COc1cc2nnoc2c(C=CC(C)C)n1 + Cl (hydrogen chloride) = COc1cc2nnoc2c(CC(Cl)C(C)C)n1	addition of hydrogen chloride to the C=C bond	-0.543	-0.045
COc1cc2nnoc2c(C=CC(C)C)n1 + O (water) = COc1cc2nnoc2c(C(O)CC(C)C)n1	addition of water to the C=C bond	-0.308	0.201
COc1cc[nH]c1 + ClCl (chlorine) = ClCOc1cc[nH]c1 + Cl (hydrogen chloride)	chlorination of a saturated carbon	-1.344	-1.319
COc1cc[nH]c1 + ClCl (chlorine) = COc1cc[nH]c1Cl + Cl (hydrogen chloride)	chlorination of the aromatic ring	-1.109	-1.108
COc1cc[nH]c1 + O[N+](=O)[O-] (nitric acid) = COc1c[nH]cc1[N+](=O)[O-] + O (water)	nitration of the aromatic ring with nitric acid	-1.216	-1.155
COc1cc[nH]c1 + O[N+](=O)[O-] (nitric acid) = COc1cc[nH]c1[N+](=O)[O-] + O (water)	nitration of the aromatic ring with nitric acid	-1.314	-1.250